Calculated tautomeric equilibria (gas phase, 298.15 K, machine-learned potential, ±0.7 kcal/mol)

tautomer A,tautomer B,ΔH (A to B) (kcal/mol),ΔG (A to B) (kcal/mol),B at equilibrium (%)
CC(C)CNC(=O)c1cccc(C(C)(C)C)c1,CC(C)CN=C(O)c1cccc(C(C)(C)C)c1,13.6,13.5,<1
CC(C)CNC(=O)c1cccc(C(F)(F)F)c1,CC(C)CN=C(O)c1cccc(C(F)(F)F)c1,13.1,13.1,<1
CC(C)CNC(=O)c1cccc(C2CC2)c1,CC(C)CN=C(O)c1cccc(C2CC2)c1,13.9,14.0,<1
CC(C)CNC(=O)c1cccc(CO)c1,CC(C)CN=C(O)c1cccc(CO)c1,13.0,12.9,<1
CC(C)CNC(=O)c1cccc(Cl)c1,CC(C)CN=C(O)c1cccc(Cl)c1,13.2,13.3,<1
CC(C)CNC(=O)c1cccc(F)c1,CC(C)CN=C(O)c1cccc(F)c1,13.2,13.1,<1
CC(C)CNC(=O)c1cccc(N(C)C)c1,CC(C)CN=C(O)c1cccc(N(C)C)c1,13.9,13.9,<1
CC(C)CNC(=O)c1cccc(S(C)(=O)=O)c1,CC(C)CN=C(O)c1cccc(S(C)(=O)=O)c1,13.5,13.3,<1
CC(C)CNC(=O)c1cccc(S)c1,CC(C)CN=C(O)c1cccc(S)c1,13.4,13.3,<1
CC(C)CNC(=O)c1cccc(S)c1,CC(C)CN=C(O)C1=CC=CC(=S)C1,36.5,36.4,<1
CC(C)CNC(=O)c1cccc(S)c1,CC(C)CNC(=O)C1=CC=CC(=S)C1,24.4,24.3,<1
CC(C)c1cccc(C(=O)NCC#N)c1,CC(C)c1cccc(C(O)=NCC#N)c1,12.4,13.0,<1
CC(C)c1cccc(C(=O)NCC(=O)O)c1,CC(C)c1cccc(C(O)=NC=C(O)O)c1,31.1,31.3,<1
CC(C)c1cccc(C(=O)NCC(=O)O)c1,CC(C)c1cccc(C(O)=NCC(=O)O)c1,13.3,14.2,<1
CC(C)c1cccc(C(=O)NCC(=O)O)c1,CC(C)c1cccc(C(=O)NC=C(O)O)c1,19.6,20.7,<1
CC(C)c1cccc(C(=O)NCC(F)(F)F)c1,CC(C)c1cccc(C(O)=NCC(F)(F)F)c1,14.0,14.0,<1